Computed deprotonation enthalpy by substituent (isolated molecules, 298.15 K, from a machine-learned potential, ±0.5 kcal/mol)

substituent,molecule,product,deprotonation enthalpy (kcal/mol)
acetyl,C=CCCOC(=O)CC(C)=O,C=CCCOC(=O)[CH-]C(C)=O,341.0
carbamoyl,C=CCCOC(=O)CC(N)=O,C=CCCOC(=O)[CH-]C(N)=O,343.7
ethynyl,C#CCC(=O)OCCC=C,C#C[CH-]C(=O)OCCC=C,350.5
phenyl,C=CCCOC(=O)Cc1ccccc1,C=CCCOC(=O)[CH-]c1ccccc1,353.0
oxiranyl,C=CCCOC(=O)CC1CO1,C=CCCOC(=O)[CH-]C1CO1,358.5
methoxy,C=CCCOC(=O)COC,C=CCCOC(=O)[CH-]OC,369.5
H,C=CCCOC(C)=O,C=CCCOC([CH2-])=O,370.4